# Conformers, computed (isolated molecules, atoms numbered as in the SMILES, hydrogens last, machine-learned potential, ±0.004 eV)

## CS(=O)(=O)CCc1cccc([N+](=O)[O-])c1

| conformer | shape | energy above the lowest (eV) |
| --- | --- | --- |
| 1 | C1-S2-C5-C6 86°; S2-C5-C6-C7 -67°; C5-C6-C7-C8 108°; C10-C11-N12-O13 3° | 0.000 |
| 2 | C1-S2-C5-C6 -179°; S2-C5-C6-C7 -177°; C5-C6-C7-C8 93°; C10-C11-N12-O13 -177° | 0.031 |
| 3 | C1-S2-C5-C6 85°; S2-C5-C6-C7 -67°; C5-C6-C7-C8 -70°; C10-C11-N12-O13 -179° | 0.037 |
| 4 | C1-S2-C5-C6 70°; S2-C5-C6-C7 175°; C5-C6-C7-C8 -88°; C10-C11-N12-O13 0° | 0.049 |
| 5 | C1-S2-C5-C6 166°; S2-C5-C6-C7 69°; C5-C6-C7-C8 -100°; C10-C11-N12-O13 2° | 0.051 |

## CS(=O)(=O)c1cccc(CCC#N)c1

| conformer | shape | energy above the lowest (eV) |
| --- | --- | --- |
| 1 | C1-S2-C5-C6 100°; C8-C9-C10-C11 -89°; C9-C10-C11-C12 -59° | 0.000 |
| 2 | C1-S2-C5-C6 85°; C8-C9-C10-C11 -93°; C9-C10-C11-C12 62° | 0.035 |
| 3 | C1-S2-C5-C6 -87°; C8-C9-C10-C11 -87°; C9-C10-C11-C12 66° | 0.036 |
| 4 | C1-S2-C5-C6 -89°; C8-C9-C10-C11 -91°; C9-C10-C11-C12 179° | 0.055 |

## CS(=O)(=O)c1cccc(CCC(N)=O)c1

| conformer | shape | energy above the lowest (eV) |
| --- | --- | --- |
| 1 | C1-S2-C5-C6 -89°; C8-C9-C10-C11 -96°; C9-C10-C11-C12 66°; C10-C11-C12-N13 -142°; C11-C12-N13-H26 10° | 0.000 |
| 2 | C1-S2-C5-C6 -107°; C8-C9-C10-C11 79°; C9-C10-C11-C12 65°; C10-C11-C12-N13 -152°; C11-C12-N13-H26 -172° | 0.027 |
| 3 | C1-S2-C5-C6 93°; C8-C9-C10-C11 93°; C9-C10-C11-C12 -179°; C10-C11-C12-N13 -178°; C11-C12-N13-H26 10° | 0.066 |
| 4 | C1-S2-C5-C6 -92°; C8-C9-C10-C11 -87°; C9-C10-C11-C12 180°; C10-C11-C12-N13 -174°; C11-C12-N13-H26 -8° | 0.070 |